One bond to hydrogen stretched or pressed, computed positions (Å) and forces (kJ/mol/Å, ±0.9). Atoms in the order of the SMILES, hydrogens last

molecule              bond    relaxed length (Å)  length (Å)  force on H, away from its neighbour (kJ/mol/Å)  energy above the relaxed shape (kJ/mol)
NC(=O)COCOCCc1ccccc1  N1–H17  1.002               1.202       -498.8                                          61.1
CSC[C@@H](C=O)CN      C1–H10  1.087               1.304       -379.3                                          50.6
O=C(O)COC(=S)CO       O9–H15  0.967               0.851       827.4                                           41.6
C=C(CO/C=C\CF)OC      C7–H18  1.090               1.307       -374.5                                          50.4
CC(C)(C)C(C)(O)O      C4–H16  1.090               1.199       -254.7                                          15.4
CC#CC/C(=N/CF)OC      C7–H17  1.090               1.418       -415.9                                          93.1

**NC(=O)COCOCCc1ccccc1**

{"atoms": ["N", "C", "O", "C", "O", "C", "O", "C", "C", "C", "C", "C", "C", "C", "C", "H", "H", "H", "H", "H", "H", "H", "H", "H", "H", "H", "H", "H", "H", "H"],
 "positions": [[2.378, -4.518, 0.822], [2.071, -4.241, -0.463], [2.57, -4.796, -1.423], [1.021, -3.168, -0.664], [0.632, -2.606, 0.577], [-0.44, -1.708, 0.451], [-0.13, -0.584, -0.304], [0.848, 0.249, 0.303], [0.872, 1.571, -0.442], [-0.397, 2.357, -0.266], [-1.506, 2.122, -1.079], [-2.691, 2.823, -0.883], [-2.783, 3.771, 0.131], [-1.685, 4.014, 0.946], [-0.501, 3.311, 0.747], [3.076, -5.212, 1.011], [1.851, -3.905, 1.711], [0.164, -3.628, -1.164], [1.436, -2.412, -1.332], [-0.706, -1.435, 1.474], [-1.28, -2.186, -0.057], [1.828, -0.233, 0.261], [0.589, 0.408, 1.356], [1.721, 2.149, -0.075], [1.05, 1.365, -1.499], [-1.438, 1.381, -1.863], [-3.541, 2.63, -1.521], [-3.704, 4.317, 0.282], [-1.746, 4.753, 1.733], [0.354, 3.508, 1.38]],
 "forces": [[-208.7, 240.9, 340.1], [-12.2, 14.7, 23.5], [4.0, -4.8, -2.2], [5.1, -4.7, 0.0], [-4.3, 5.8, 0.0], [-3.8, -0.3, 1.9], [1.7, 1.4, 0.1], [2.0, -1.2, -1.1], [0.8, -1.7, -2.3], [-2.7, 2.3, 1.6], [1.1, -0.4, -0.7], [1.5, -0.6, 0.1], [-1.5, -0.9, -0.3], [3.1, 1.5, 2.2], [-3.3, -1.4, -2.9], [6.3, -5.4, 11.9], [213.7, -248.5, -376.1], [-0.8, 0.0, 0.1], [-0.4, 0.5, 1.1], [-0.4, 0.7, 0.0], [0.5, 0.1, 0.2], [-1.5, 0.4, 0.0], [-0.8, 0.0, 0.3], [0.3, 0.4, 0.2], [-0.5, 0.1, 1.2], [-0.2, 0.6, 0.9], [-0.5, 0.1, -1.0], [-0.1, 0.7, 0.1], [-0.1, -0.8, -0.8], [1.7, 0.8, 1.7]]}

**CSC[C@@H](C=O)CN**

{"atoms": ["C", "S", "C", "C", "C", "O", "C", "N", "H", "H", "H", "H", "H", "H", "H", "H", "H", "H", "H"],
 "positions": [[0.131, -1.447, -2.208], [0.394, -2.212, -0.597], [1.001, -0.801, 0.358], [-0.076, -0.087, 1.182], [0.606, 0.872, 2.127], [0.369, 2.054, 2.202], [-1.147, 0.597, 0.347], [-0.55, 1.559, -0.576], [-0.188, -2.245, -2.876], [1.244, -0.936, -2.655], [-0.632, -0.676, -2.17], [1.771, -1.195, 1.023], [1.472, -0.102, -0.331], [-0.554, -0.842, 1.818], [1.377, 0.419, 2.778], [-1.663, -0.169, -0.231], [-1.879, 1.046, 1.026], [-1.243, 1.879, -1.239], [-0.248, 2.372, -0.053]],
 "forces": [[295.5, 119.3, -98.7], [4.5, 11.7, -13.2], [-1.4, -2.6, 2.0], [0.1, -0.8, 0.6], [1.6, -3.6, 0.1], [-1.4, 3.2, 0.3], [-0.8, 0.2, -0.3], [-2.1, 1.9, -2.6], [14.6, 4.5, -6.9], [-328.2, -145.2, 123.1], [16.7, 12.4, -5.3], [-0.3, -0.1, 0.3], [-0.2, -0.8, -2.4], [-0.4, 0.6, 0.3], [0.0, 0.4, -0.3], [-0.1, 0.5, 0.8], [0.2, -0.6, 0.2], [1.9, -0.9, 2.0], [0.1, -0.1, 0.2]]}

**O=C(O)COC(=S)CO**

{"atoms": ["O", "C", "O", "C", "O", "C", "S", "C", "O", "H", "H", "H", "H", "H", "H"],
 "positions": [[-1.228, -1.864, -0.125], [-0.823, -1.462, -1.178], [-0.675, -2.22, -2.277], [-0.439, -0.031, -1.485], [-0.467, 0.759, -0.313], [0.535, 0.621, 0.556], [1.862, -0.297, 0.362], [0.243, 1.441, 1.785], [1.311, 1.52, 2.681], [-0.952, -3.113, -2.039], [0.543, -0.01, -1.954], [-1.178, 0.398, -2.156], [-0.638, 0.985, 2.251], [-0.037, 2.444, 1.461], [1.866, 0.913, 2.462]],
 "forces": [[0.2, 0.8, -2.3], [0.4, -0.8, 3.0], [0.0, 2.4, 0.1], [1.6, -1.5, 0.4], [-4.5, 2.3, -1.4], [9.7, -3.4, 5.0], [-1.1, 0.5, -1.4], [-13.7, 8.4, -1.8], [-542.1, 574.9, 192.7], [-0.2, -1.8, 0.0], [-0.6, -0.1, 0.2], [-1.1, 1.0, -0.2], [1.1, 1.8, 0.4], [-1.5, 0.4, 1.1], [551.6, -585.2, -195.7]]}

**C=C(CO/C=C\CF)OC**

{"atoms": ["C", "C", "C", "O", "C", "C", "C", "F", "O", "C", "H", "H", "H", "H", "H", "H", "H", "H", "H", "H", "H"],
 "positions": [[-1.497, 0.03, 0.119], [-0.737, -0.551, 1.047], [0.683, -0.992, 0.836], [1.194, -0.635, -0.432], [1.571, 0.666, -0.545], [1.844, 1.229, -1.723], [1.708, 0.523, -3.022], [0.733, 1.15, -3.803], [-1.096, -0.854, 2.321], [-2.429, -0.545, 2.681], [-1.085, 0.207, -0.86], [-2.514, 0.332, 0.309], [1.307, -0.577, 1.632], [0.741, -2.077, 0.895], [1.662, 1.21, 0.388], [2.173, 2.257, -1.724], [1.402, -0.51, -2.879], [2.817, 0.56, -3.713], [-2.549, -0.872, 3.708], [-2.61, 0.529, 2.611], [-3.135, -1.073, 2.04]],
 "forces": [[-1.7, 1.2, 0.6], [-1.4, 0.1, -0.4], [1.9, -1.1, 0.1], [1.5, 3.1, -1.1], [0.0, -6.0, -5.9], [12.7, 3.5, -12.5], [260.9, 24.6, -177.3], [28.6, -11.5, 10.2], [1.8, -0.8, -0.9], [-1.6, -0.8, 1.8], [0.5, 0.2, -0.7], [0.3, -0.5, -0.3], [0.2, 0.0, 0.8], [-0.6, -0.2, 1.1], [-0.9, 0.7, -0.2], [-0.8, 0.7, -0.5], [14.6, -0.5, -13.6], [-316.6, -13.8, 199.6], [0.2, 0.9, -0.2], [0.0, -0.4, -0.3], [0.3, 0.4, -0.3]]}

**CC(C)(C)C(C)(O)O**

{"atoms": ["C", "C", "C", "C", "C", "C", "O", "O", "H", "H", "H", "H", "H", "H", "H", "H", "H", "H", "H", "H", "H", "H"],
 "positions": [[1.519, -0.809, 0.34], [0.486, 0.188, -0.185], [0.63, 1.511, 0.564], [0.759, 0.43, -1.673], [-0.948, -0.37, -0.007], [-1.383, -0.543, 1.435], [-1.915, 0.492, -0.574], [-0.974, -1.61, -0.685], [1.45, -1.76, -0.184], [1.398, -0.992, 1.407], [2.52, -0.403, 0.189], [1.591, 1.964, 0.32], [0.599, 1.367, 1.643], [-0.159, 2.208, 0.286], [0.587, -0.472, -2.259], [1.902, 0.762, -1.816], [0.143, 1.238, -2.071], [-1.439, 0.415, 1.943], [-2.378, -0.987, 1.445], [-0.703, -1.202, 1.968], [-1.717, 0.563, -1.511], [-1.862, -1.962, -0.587]],
 "forces": [[1.0, -1.5, 0.0], [14.4, 5.0, -3.1], [-0.7, 0.6, 0.4], [215.0, 59.3, -22.2], [-4.2, 0.6, -1.6], [2.4, -1.8, 1.6], [0.3, 0.5, -0.5], [5.2, 0.7, -0.7], [-0.2, 0.2, 0.5], [-1.1, -0.6, 0.4], [-0.7, 0.7, 0.2], [-0.5, -1.1, -0.5], [-0.5, -0.2, 1.2], [0.3, 0.1, -0.2], [9.8, 3.0, -0.8], [-243.3, -70.0, 28.0], [8.5, 4.2, -1.9], [0.3, 0.3, 0.2], [-0.9, 0.2, -0.7], [-0.5, 0.9, -0.2], [-0.9, 0.2, -0.3], [-3.9, -1.5, 0.3]]}

**CC#CC/C(=N/CF)OC**

{"atoms": ["C", "C", "C", "C", "C", "N", "C", "F", "O", "C", "H", "H", "H", "H", "H", "H", "H", "H", "H", "H"],
 "positions": [[3.477, 1.358, 0.053], [2.366, 0.416, 0.141], [1.453, -0.368, 0.23], [0.334, -1.303, 0.353], [-1.002, -0.604, 0.389], [-1.68, -0.593, 1.456], [-2.932, 0.093, 1.427], [-3.54, -0.058, 2.653], [-1.458, 0.031, -0.72], [-0.786, -0.16, -1.964], [4.064, 1.181, -0.845], [4.132, 1.256, 0.915], [3.11, 2.382, 0.026], [0.364, -2.026, -0.464], [0.407, -1.854, 1.286], [-3.603, -0.322, 0.674], [-2.757, 1.482, 1.202], [-0.856, -1.199, -2.286], [0.256, 0.142, -1.9], [-1.309, 0.469, -2.676]],
 "forces": [[0.7, 1.1, 1.2], [-3.4, -3.7, 0.7], [2.8, 4.2, -0.1], [-2.9, -3.2, 0.9], [0.7, 4.2, -24.4], [-29.8, 40.2, 12.5], [55.5, 314.8, -18.3], [22.5, 21.3, -40.5], [3.9, -3.8, 8.8], [-0.2, -1.9, -1.4], [0.5, 0.0, -0.8], [0.0, 0.0, -0.4], [-0.3, 0.2, -0.2], [-0.5, 0.9, -0.1], [1.1, -1.1, 1.1], [1.2, 32.7, -2.9], [-53.8, -407.8, 61.9], [-0.3, 1.5, 0.7], [1.5, 0.6, -0.4], [0.6, -0.1, 1.5]]}